## Effects of one substituent, calculated (isolated molecules, 298.15 K, machine-learned potential, ±0.5 kcal/mol)

### Bond dissociation enthalpy

substituent	molecule	product	bond dissociation enthalpy (kcal/mol)
cyano	C=CCOC(=O)CC#N	C=CCO[C]=O + [CH2]C#N	82.7
amino	C=CCOC(=O)CN	C=CCO[C]=O + [CH2]N	86.5
methoxy	C=CCOC(=O)COC	C=CCO[C]=O + [CH2]OC	87.5
chloro	C=CCOC(=O)CCl	C=CCO[C]=O + [CH2]Cl	87.5
bromo	C=CCOC(=O)CBr	C=CCO[C]=O + [CH2]Br	89.1
dimethylphosphino	C=CCOC(=O)CP(C)C	C=CCO[C]=O + [CH2]P(C)C	89.9
hydroxy	C=CCOC(=O)CO	C=CCO[C]=O + [CH2]O	90.8
methylsulfinyl	C=CCOC(=O)CS(C)=O	C=CCO[C]=O + [CH2]S(C)=O	91.4
dimethoxyphosphoryloxy	C=CCOC(=O)COP(=O)(OC)OC	C=CCO[C]=O + [CH2]OP(=O)(OC)OC	91.8
fluoromethyl	C=CCOC(=O)CCF	C=CCO[C]=O + [CH2]CF	93.7
benzyl	C=CCOC(=O)CCc1ccccc1	C=CCO[C]=O + [CH2]Cc1ccccc1	94.5
aminomethyl	C=CCOC(=O)CCN	C=CCO[C]=O + [CH2]CN	95.2

### Exchange of methylsulfonyloxy for amino with N

substituent	molecule	product	reaction enthalpy (kcal/mol)
trifluoromethoxy	CS(=O)(=O)OCCOC(F)(F)F	NCCOC(F)(F)F + CS(=O)(=O)O	-1.2
bromo	CS(=O)(=O)OCCBr	NCCBr + CS(=O)(=O)O	-0.7
difluoromethyl	CS(=O)(=O)OCCC(F)F	NCCC(F)F + CS(=O)(=O)O	1.0
acetoxy	CC(=O)OCCOS(C)(=O)=O	CC(=O)OCCN + CS(=O)(=O)O	1.1
vinyl	C=CCCOS(C)(=O)=O	C=CCCN + CS(=O)(=O)O	1.2
methylsulfinyl	CS(=O)CCOS(C)(=O)=O	CS(=O)CCN + CS(=O)(=O)O	1.7
amino	CS(=O)(=O)OCCN	NCCN + CS(=O)(=O)O	2.1
cyclopropyl	CS(=O)(=O)OCCC1CC1	NCCC1CC1 + CS(=O)(=O)O	2.3
tert-butyl	CC(C)(C)CCOS(C)(=O)=O	CC(C)(C)CCN + CS(=O)(=O)O	2.5
propargyl	C#CCCCOS(C)(=O)=O	C#CCCCN + CS(=O)(=O)O	2.6
allyl	C=CCCCOS(C)(=O)=O	C=CCCCN + CS(=O)(=O)O	2.8
2-oxopropyl	CC(=O)CCCOS(C)(=O)=O	CC(=O)CCCN + CS(=O)(=O)O	2.8